Calculated bond dissociation enthalpy by substituent (gas phase, 298.15 K, ±0.5 kcal/mol)

substituent	molecule	product	bond dissociation enthalpy (kcal/mol)
propynyl	CC#CC(N)CN	CC#C[CH]CN + [NH2]	75.9
hydroxy	NCC(N)O	NC[CH]O + [NH2]	87.8
methyl	CC(N)CN	C[CH]CN + [NH2]	87.8
propargyl	C#CCC(N)CN	C#CC[CH]CN + [NH2]	89.1
fluoromethyl	NCC(N)CF	NC[CH]CF + [NH2]	88.2
methoxycarbonyl	COC(=O)C(N)CN	COC(=O)[CH]CN + [NH2]	81.5
H	NCCN	[NH2] + [CH2]CN	86.7
2-oxopropyl	CC(=O)CC(N)CN	CC(=O)C[CH]CN + [NH2]	88.1
nitro	NCC(N)[N+](=O)[O-]	NC[CH][N+](=O)[O-] + [NH2]	89.7

substituent	molecule	product	bond dissociation enthalpy (kcal/mol)
4-methoxyphenyl	COc1ccc(COCOCCCl)cc1	COc1ccc(CO[CH]OCCCl)cc1 + [H]	97.5
trimethylsilyl	C[Si](C)(C)COCOCCCl	C[Si](C)(C)CO[CH]OCCCl + [H]	96.8
H	COCOCCCl	CO[CH]OCCCl + [H]	97.2
trifluoromethyl	FC(F)(F)COCOCCCl	FC(F)(F)CO[CH]OCCCl + [H]	98.6
bromo	ClCCOCOCBr	ClCCO[CH]OCBr + [H]	98.5
phenoxy	ClCCOCOCOc1ccccc1	ClCCO[CH]OCOc1ccccc1 + [H]	99.3
acetamido	CC(=O)NCOCOCCCl	CC(=O)NCO[CH]OCCCl + [H]	98.2
2-thienyl	ClCCOCOCc1cccs1	ClCCO[CH]OCc1cccs1 + [H]	98.5

substituent	molecule	product	bond dissociation enthalpy (kcal/mol)
isopropyl	CC(=O)NCNCC(C)C	CC(=O)NC[N]CC(C)C + [H]	95.2
aminomethyl	CC(=O)NCNCCN	CC(=O)NC[N]CCN + [H]	96.0
nitro	CC(=O)NCNC[N+](=O)[O-]	CC(=O)NC[N]C[N+](=O)[O-] + [H]	105.0
bromo	CC(=O)NCNCBr	CC(=O)NC[N]CBr + [H]	103.1
chloro	CC(=O)NCNCCl	CC(=O)NC[N]CCl + [H]	103.1
mercapto	CC(=O)NCNCS	CC(=O)NC[N]CS + [H]	98.4
methylthio	CSCNCNC(C)=O	CSC[N]CNC(C)=O + [H]	97.8
hydroxymethyl	CC(=O)NCNCCO	CC(=O)NC[N]CCO + [H]	96.0
phenyl	CC(=O)NCNCc1ccccc1	CC(=O)NC[N]Cc1ccccc1 + [H]	98.3
amino	CC(=O)NCNCN	CC(=O)NC[N]CN + [H]	97.4
acetamido	CC(=O)NCNCNC(C)=O	CC(=O)NC[N]CNC(C)=O + [H]	101.6
H	CNCNC(C)=O	C[N]CNC(C)=O + [H]	94.9